## Computed bond lengths and angles of C1CC[C@@H]2NCc3nnsc3[C@H]2CC1 (isolated molecules, atoms numbered as in the SMILES, hydrogens last)

bond	length (Å)
C1-C2	1.528
C2-C3	1.527
C3-C4	1.523
C4-N5	1.461
N5-C6	1.456
C6-C7	1.497
C7:N8	1.364
N8:N9	1.287
N9:S10	1.689
S10:C11	1.696
C11-C12	1.502
C12-C13	1.537
C13-C14	1.528
C14-C1	1.530
C12-C4	1.550
C11:C7	1.370
C1-H15	1.091
C1-H16	1.093
C2-H17	1.094
C2-H18	1.091
C3-H19	1.090
C3-H20	1.096
C4-H21	1.097
N5-H22	1.014
C6-H23	1.092
C6-H24	1.089
C12-H25	1.097
C13-H26	1.091
C13-H27	1.093
C14-H28	1.092
C14-H29	1.092

angle	value (degrees)
C2-C1-C14	114.9
C1-C2-C3	113.6
C2-C3-C4	117.5
C3-C4-N5	107.3
C3-C4-C12	114.0
N5-C4-C12	113.9
C4-N5-C6	113.4
N5-C6-C7	111.6
C6-C7-N8	123.1
C6-C7-C11	122.1
N8-C7-C11	114.9
C7-N8-N9	113.9
N8-N9-S10	111.2
N9-S10-C11	93.3